Electron affinities of radicals (calculated, gas phase, 298.15 K, from a machine-learned potential, ±1.9 kJ/mol)

radical,anion,electron affinity (kJ/mol)
C[N]c1cccs1,C[N-]c1cccs1,137
C[N]c1ccncc1,C[N-]c1ccncc1,210
C[N]c1cccnn1,C[N-]c1cccnn1,212
C[N]c1ccnc(S)c1,C[N-]c1ccnc(S)c1,232
CNc1ccnc([S])c1,CNc1ccnc([S-])c1,238
C[N]c1ccncn1,C[N-]c1ccncn1,242